Conformers (computed, gas phase, atoms numbered as in the SMILES, hydrogens last, machine-learned potential, ±0.004 eV)

**C=C[C@H](F)OC(=O)CCC(C)=O**

conformer,shape,relative energy (eV)
1,C1-C2-C3-F4 -119°; C2-C3-O5-C6 -158°; C3-O5-C6-O7 2°; O5-C6-C8-C9 -167°; C6-C8-C9-C10 66°,0.000
2,C1-C2-C3-F4 -6°; C2-C3-O5-C6 -156°; C3-O5-C6-O7 2°; O5-C6-C8-C9 -163°; C6-C8-C9-C10 65°,0.008
3,C1-C2-C3-F4 130°; C2-C3-O5-C6 -157°; C3-O5-C6-O7 1°; O5-C6-C8-C9 -166°; C6-C8-C9-C10 65°,0.020
4,C1-C2-C3-F4 -128°; C2-C3-O5-C6 -101°; C3-O5-C6-O7 0°; O5-C6-C8-C9 -170°; C6-C8-C9-C10 66°,0.047

**C=C[C@H](F)OC(=O)CCl**

conformer,shape,relative energy (eV)
1,C1-C2-C3-F4 -121°; C2-C3-O5-C6 -158°; C3-O5-C6-O7 3°; O5-C6-C8-Cl9 -177°,0.000
2,C1-C2-C3-F4 -119°; C2-C3-O5-C6 -159°; C3-O5-C6-O7 -1°; O5-C6-C8-Cl9 -72°,0.012
3,C1-C2-C3-F4 -5°; C2-C3-O5-C6 -158°; C3-O5-C6-O7 6°; O5-C6-C8-Cl9 -173°,0.014
4,C1-C2-C3-F4 131°; C2-C3-O5-C6 -156°; C3-O5-C6-O7 -1°; O5-C6-C8-Cl9 -67°,0.020
5,C1-C2-C3-F4 -129°; C2-C3-O5-C6 -93°; C3-O5-C6-O7 -2°; O5-C6-C8-Cl9 -74°,0.048

**C=C[C@H](F)OC(=O)CF**

conformer,shape,relative energy (eV)
1,C1-C2-C3-F4 -120°; C2-C3-O5-C6 -158°; C3-O5-C6-O7 3°; O5-C6-C8-F9 -179°,0.000
2,C1-C2-C3-F4 -5°; C2-C3-O5-C6 -158°; C3-O5-C6-O7 5°; O5-C6-C8-F9 -178°,0.014
3,C1-C2-C3-F4 -119°; C2-C3-O5-C6 -158°; C3-O5-C6-O7 2°; O5-C6-C8-F9 -11°,0.020
4,C1-C2-C3-F4 129°; C2-C3-O5-C6 -158°; C3-O5-C6-O7 3°; O5-C6-C8-F9 -179°,0.029
5,C1-C2-C3-F4 -131°; C2-C3-O5-C6 -97°; C3-O5-C6-O7 1°; O5-C6-C8-F9 180°,0.036

**C=C[C@H](F)OC(=O)COC(C)=O**

conformer,shape,relative energy (eV)
1,C1-C2-C3-F4 -5°; C2-C3-O5-C6 -157°; C3-O5-C6-O7 3°; O5-C6-C8-O9 -173°; C6-C8-O9-C10 72°,0.000
2,C1-C2-C3-F4 132°; C2-C3-O5-C6 -157°; C3-O5-C6-O7 4°; O5-C6-C8-O9 -172°; C6-C8-O9-C10 72°,0.014
3,C1-C2-C3-F4 -6°; C2-C3-O5-C6 -156°; C3-O5-C6-O7 4°; O5-C6-C8-O9 -178°; C6-C8-O9-C10 -76°,0.028
4,C1-C2-C3-F4 -130°; C2-C3-O5-C6 -96°; C3-O5-C6-O7 1°; O5-C6-C8-O9 -174°; C6-C8-O9-C10 72°,0.032
5,C1-C2-C3-F4 -130°; C2-C3-O5-C6 -95°; C3-O5-C6-O7 2°; O5-C6-C8-O9 175°; C6-C8-O9-C10 -73°,0.039

**C=C[C@H](F)OC(=O)C[S@@](C)=O**

conformer,shape,relative energy (eV)
1,C1-C2-C3-F4 141°; C2-C3-O5-C6 -144°; C3-O5-C6-O7 -1°; O5-C6-C8-S9 -91°; C6-C8-S9-C10 -68°,0.000
2,C1-C2-C3-F4 -6°; C2-C3-O5-C6 -154°; C3-O5-C6-O7 -4°; O5-C6-C8-S9 -96°; C6-C8-S9-C10 -72°,0.022
3,C1-C2-C3-F4 -119°; C2-C3-O5-C6 -158°; C3-O5-C6-O7 -1°; O5-C6-C8-S9 -100°; C6-C8-S9-C10 -71°,0.032
4,C1-C2-C3-F4 -120°; C2-C3-O5-C6 -161°; C3-O5-C6-O7 4°; O5-C6-C8-S9 78°; C6-C8-S9-C10 65°,0.041
5,C1-C2-C3-F4 -5°; C2-C3-O5-C6 -161°; C3-O5-C6-O7 4°; O5-C6-C8-S9 76°; C6-C8-S9-C10 65°,0.058

**C=C[C@H](F)OC(=O)Cc1ccc(Cl)cc1**

conformer,shape,relative energy (eV)
1,C1-C2-C3-F4 -120°; C2-C3-O5-C6 -157°; C3-O5-C6-O7 0°; O5-C6-C8-C9 -83°; C6-C8-C9-C10 -80°,0.000
2,C1-C2-C3-F4 134°; C2-C3-O5-C6 -151°; C3-O5-C6-O7 0°; O5-C6-C8-C9 -70°; C6-C8-C9-C10 -78°,0.004
3,C1-C2-C3-F4 -5°; C2-C3-O5-C6 -154°; C3-O5-C6-O7 1°; O5-C6-C8-C9 -74°; C6-C8-C9-C10 -82°,0.008
4,C1-C2-C3-F4 -5°; C2-C3-O5-C6 -155°; C3-O5-C6-O7 1°; O5-C6-C8-C9 -79°; C6-C8-C9-C10 -80°,0.009
5,C1-C2-C3-F4 -119°; C2-C3-O5-C6 -159°; C3-O5-C6-O7 3°; O5-C6-C8-C9 180°; C6-C8-C9-C10 -85°,0.022